## Isomers (calculated, isolated molecules, 298.15 K)

### C4H5F3O3 (±0.5 kcal/mol)

| isomer | relative enthalpy (kcal/mol) |
| --- | --- |
| COOC(=O)CC(F)(F)F | 71.7 |
| CC(=O)OOCC(F)(F)F | 69.5 |
| O=C(CCC(F)(F)F)OO | 57.2 |
| O=COCCOC(F)(F)F | 15.7 |
| COC(=O)COC(F)(F)F | 15.4 |
| O=C(O)COCC(F)(F)F | 14.0 |
| COC(=O)[C@H](O)C(F)(F)F | 13.7 |
| COC(=O)OCC(F)(F)F | 10.4 |
| O=C(O)[C@H](CO)C(F)(F)F | 3.6 |
| C[C@H](OC(F)(F)F)C(=O)O | 1.8 |
| O=C(O)CCOC(F)(F)F | 0.3 |
| O=C(O)[C@H](O)CC(F)(F)F | 0.0 |

### C6H13NOS (±0.19 kcal/mol)

| isomer | relative enthalpy (kcal/mol) |
| --- | --- |
| CN[C@H]1CSCC[C@H]1O | 0.2 |
| CN[C@H]1CSCC[C@@H]1O | 0.0 |

### C5H7NO2S (±0.19 kcal/mol)

| isomer | relative enthalpy (kcal/mol) |
| --- | --- |
| C=CCC(=O)O/N=C/S | 2.6 |
| C=CCC(=O)O/N=C\S | 0.0 |

### C4H6O2Si (±0.3 kcal/mol)

| isomer | relative enthalpy (kcal/mol) |
| --- | --- |
| O=C(O)[C@H]1C=C1[SiH3] | 15.8 |
| O=C=C(C=O)C[SiH3] | 0.1 |
| O=C=C([SiH3])CC=O | 0.0 |

### C3H8BNO2S (±0.4 kcal/mol)

| isomer | relative enthalpy (kcal/mol) |
| --- | --- |
| CSC/N=C/B(O)O | 15.9 |
| C/N=C(\CS)B(O)O | 13.7 |
| CS/C=N/CB(O)O | 10.7 |
| NCC(=S)CB(O)O | 7.2 |
| CSC(=N)CB(O)O | 0.0 |

### C14H15ClO2 (±0.3 kcal/mol)

| isomer | relative enthalpy (kcal/mol) |
| --- | --- |
| C=C[C@H](OC/C=C\c1ccc(Cl)cc1)[C@@H]1CO1 | 2.0 |
| C=C[C@H](OC/C=C\c1ccc(Cl)cc1)[C@H]1CO1 | 1.9 |
| C=C[C@H](OC/C=C/c1ccc(Cl)cc1)[C@H]1CO1 | 1.1 |
| C=C[C@H](OC/C=C/c1ccc(Cl)cc1)[C@@H]1CO1 | 0.0 |

### C13H18ClNO3S2 (±0.3 kcal/mol)

| isomer | relative enthalpy (kcal/mol) |
| --- | --- |
| O=S(=O)(c1cc2c([nH]1)CCC2)[C@H]1SC[C@@H](Cl)[C@H]1CCO | 8.3 |
| O=S(=O)(c1cc2c([nH]1)CCC2)[C@H]1SC[C@H](Cl)[C@@H]1CCO | 3.5 |
| O=S(=O)(c1cc2c([nH]1)CCC2)[C@H]1SC[C@H](Cl)[C@H]1CCO | 2.7 |
| O=S(=O)(c1cc2c([nH]1)CCC2)[C@H]1SC[C@@H](Cl)[C@@H]1CCO | 0.0 |

### C8H12O3 (±0.2 kcal/mol)

| isomer | relative enthalpy (kcal/mol) |
| --- | --- |
| CC(=O)C[C@H](C=O)/C=C/CO | 1.1 |
| CC(=O)C[C@H](C=O)/C=C\CO | 0.0 |